Distorted molecules: calculated positions (Å) and forces (kJ/mol/Å, ±0.9); atoms in the order of the SMILES, hydrogens last

FCC[C@H](Br)OC(F)(F)F

Energy above the relaxed shape: 392.8 kJ/mol

15
positions, forces
F -0.570 -0.516 -2.483 92.0 21.1 -1.9
C 0.388 0.433 -2.182 -822.5 298.8 606.9
C 0.985 0.285 -0.803 -660.6 86.1 75.0
C -0.260 0.281 0.359 -10.2 -200.1 -399.8
Br -1.294 1.937 0.326 75.2 -32.7 35.7
O 0.442 -0.065 1.605 39.9 386.7 -422.3
C -0.331 -0.778 2.236 -411.8 -513.6 396.1
F -0.512 -2.071 1.620 -46.3 234.2 96.9
F -1.724 -0.207 2.456 382.9 -182.8 -35.3
F 0.257 -1.082 3.399 -126.5 43.9 -13.1
H -0.063 1.546 -2.405 1.2 -233.5 131.3
H 1.057 0.595 -2.767 782.8 -23.9 -738.1
H 1.517 1.104 -0.518 212.3 172.9 44.7
H 1.342 -0.654 -0.790 196.6 -289.1 71.8
H -1.155 -0.579 -0.011 294.9 232.0 152.0

Bond to hydrogen, length, relaxed length, force on H away from its neighbour:
C2–H11 1.221 1.088 -237.2
C2–H12 0.903 1.089 1053.4
C3–H13 1.017 1.090 262.7
C3–H14 1.005 1.091 341.0
C4–H15 1.295 1.086 -401.2

C=CC/C=C/[C@H](C=O)c1ccc(C(F)(F)F)cc1

Energy above the relaxed shape: 823.9 kJ/mol

31
positions, forces
C -5.634 -0.247 -1.577 96.2 738.7 -399.4
C -4.401 0.229 -2.005 -40.7 31.1 254.8
C -3.120 -0.519 -1.482 -198.0 30.4 -601.6
C -2.328 0.170 -0.606 888.1 323.2 -92.3
C -0.914 0.482 -0.980 -589.6 88.7 725.8
C -0.118 1.229 0.239 103.4 -109.3 -449.7
C 0.449 2.527 -0.463 202.9 -195.1 1650.9
O 0.328 2.952 -1.439 -201.6 429.0 -1443.0
C 1.127 0.381 0.537 -51.6 299.3 -220.8
C 1.271 -0.064 1.790 -192.6 -295.2 373.6
C 2.273 -0.967 2.236 -153.3 452.2 -600.4
C 3.324 -1.124 1.420 116.9 173.3 -780.7
C 4.520 -1.826 1.681 -167.0 -246.5 444.9
F 5.229 -1.076 2.517 218.1 40.5 -73.1
F 5.094 -2.426 0.695 164.1 55.1 -83.6
F 4.123 -2.845 2.514 35.4 -110.1 34.2
C 3.425 -0.642 -0.001 -1177.9 418.2 783.2
C 2.143 0.375 -0.416 414.7 -584.7 536.0
H -5.724 -1.084 -1.068 -67.8 -366.8 199.8
H -6.500 0.530 -1.797 138.7 -221.2 63.4
H -4.206 1.355 -2.308 -63.8 -253.7 16.1
H -3.311 -1.398 -1.007 -141.2 -276.8 79.3
H -2.510 -0.759 -2.417 -62.4 8.9 111.0
H -2.556 0.397 0.383 -74.6 29.9 143.5
H -0.511 0.396 -1.906 110.4 -39.4 -243.2
H -0.717 1.473 1.111 -7.1 -2.4 -12.4
H 1.007 3.411 0.362 -73.3 -243.6 -76.7
H 0.300 -0.024 2.445 201.4 22.3 -97.6
H 2.269 -1.254 3.134 -0.7 -249.9 654.5
H 4.033 -0.640 -0.700 615.6 -79.2 -550.2
H 2.129 0.577 -1.391 -42.7 133.3 -346.2

Bond to hydrogen, length, relaxed length, force on H away from its neighbour:
C1–H19 0.984 1.082 421.7
C1–H20 1.184 1.080 -258.4
C2–H21 1.182 1.086 -256.3
C3–H22 1.017 1.092 302.7
C3–H23 1.142 1.093 -126.1
C4–H24 1.040 1.087 159.3
C5–H25 1.014 1.084 269.4
C6–H26 1.086 1.093 -6.6
C7–H27 1.332 1.105 -239.9
C10–H28 1.172 1.081 -220.7
C11–H29 0.943 1.081 699.5
C17–H30 0.926 1.080 819.0
C18–H31 0.996 1.082 366.6

CC[C@H](CC=O)C[C@H]1CO1

Energy above the relaxed shape: 406.4 kJ/mol

24
positions, forces
C 1.633 -1.725 -1.826 637.7 -24.7 49.5
C 1.562 -1.315 -0.312 -97.5 1189.9 -1049.9
C 0.156 -0.510 -0.316 86.7 45.3 256.8
C 0.302 0.889 -0.932 -86.2 32.6 -33.5
C -0.983 1.519 -1.369 -340.7 -604.2 -39.5
O -1.996 0.748 -1.561 267.8 287.4 56.7
C -0.218 -0.339 1.329 614.1 -99.1 -392.8
C -1.389 0.385 1.414 42.9 338.7 557.1
C -1.549 1.203 2.705 -225.8 -133.4 -137.3
O -1.295 1.804 1.515 133.1 160.1 -216.0
H 1.817 -0.979 -2.639 -30.3 29.5 130.9
H 0.905 -2.323 -2.255 -144.4 -156.7 1.0
H 2.769 -2.272 -1.871 -296.6 68.2 -34.2
H 1.412 -1.985 0.242 -111.2 -957.4 768.8
H 2.359 -0.537 -0.078 -83.5 -143.5 -0.2
H -0.704 -1.029 -0.827 108.9 19.5 54.8
H 0.736 1.636 -0.310 78.6 23.5 93.1
H 0.868 0.943 -1.859 44.7 -42.7 -20.5
H -1.064 2.505 -1.653 3.1 238.1 -39.2
H -0.104 -1.329 1.672 -114.8 -131.1 61.5
H 0.763 0.072 1.809 -191.1 26.8 -74.9
H -2.189 0.173 0.876 -342.5 -149.0 -192.5
H -2.549 1.344 2.995 -111.9 14.8 74.1
H -0.844 1.335 3.448 158.6 -32.8 126.1

Bond to hydrogen, length, relaxed length, force on H away from its neighbour:
C1–H11 1.119 1.090 -80.4
C1–H12 1.035 1.090 191.7
C1–H13 1.262 1.089 -295.4
C2–H14 0.882 1.092 1228.8
C2–H15 1.138 1.095 -156.6
C3–H16 1.127 1.094 -116.9
C4–H17 1.065 1.092 102.9
C4–H18 1.087 1.095 38.6
C5–H19 1.029 1.103 238.7
C7–H20 1.054 1.094 130.7
C7–H21 1.167 1.094 -182.0
C8–H22 0.987 1.085 414.5
C9–H23 1.051 1.082 128.9
C9–H24 1.033 1.082 194.8

CS(=O)(=O)[C@@H]1CC[C@@H](C2CC2)CC1

Energy above the relaxed shape: 560.4 kJ/mol

31
positions, forces
C -1.039 3.507 2.265 349.7 -484.8 -60.4
S -1.669 2.704 0.733 928.3 851.9 -477.6
O -1.610 3.843 -0.411 -54.2 -418.7 423.4
O -2.797 2.111 1.127 -753.2 -427.1 162.0
C -0.312 1.473 0.204 -426.0 111.5 311.3
C -0.801 0.905 -1.007 -492.5 379.6 -367.9
C 0.147 0.020 -1.497 129.2 -710.9 -369.3
C 0.282 -1.269 -0.490 688.6 408.0 -171.2
C 1.351 -2.254 -1.093 59.1 262.7 241.0
C 1.300 -3.676 -0.542 106.8 10.6 314.8
C 0.851 -3.405 -1.818 186.9 -98.9 -772.1
C 0.790 -0.551 0.836 14.2 -109.7 -127.4
C -0.301 0.435 1.242 807.5 256.2 294.4
H -1.535 4.317 2.462 -348.2 410.5 103.5
H -0.828 2.873 3.176 -111.4 15.4 -114.3
H -0.064 3.871 2.086 123.4 38.0 -81.7
H 0.603 1.962 0.108 127.8 99.8 -11.8
H -1.927 0.456 -1.008 259.2 89.7 50.6
H -0.880 1.807 -1.766 -16.1 -149.5 116.2
H -0.253 -0.476 -2.514 83.4 109.1 177.7
H 1.155 0.391 -1.784 -60.2 2.5 66.0
H -0.545 -1.802 -0.358 -375.1 -167.2 63.8
H 2.403 -1.751 -1.200 -206.1 -126.4 -31.6
H 2.173 -4.206 -0.256 73.9 -31.6 -40.8
H 0.540 -3.859 0.144 -114.3 -8.1 131.7
H 1.672 -3.716 -2.706 -253.5 55.1 204.7
H -0.191 -3.495 -2.142 46.6 10.4 22.4
H 1.812 0.011 0.750 -171.2 -124.1 -22.9
H 0.864 -1.341 1.566 37.9 -4.5 57.1
H 0.309 0.892 2.238 -214.4 -73.6 -193.8
H -1.083 -0.065 1.557 -425.9 -175.6 102.5

Bond to hydrogen, length, relaxed length, force on H away from its neighbour:
C1–H14 0.970 1.089 541.9
C1–H15 1.130 1.085 -121.6
C1–H16 1.056 1.086 140.9
C5–H17 1.042 1.094 160.2
C6–H18 1.212 1.093 -274.0
C6–H19 1.181 1.090 -187.7
C7–H20 1.200 1.092 -223.5
C7–H21 1.112 1.095 -70.8
C8–H22 0.993 1.097 410.7
C9–H23 1.171 1.085 -236.6
C10–H24 1.061 1.079 65.6
C10–H25 1.040 1.082 171.8
C11–H26 1.249 1.079 -326.0
C11–H27 1.095 1.080 -51.8
C12–H28 1.169 1.094 -207.6
C12–H29 1.078 1.091 44.6
C13–H30 1.254 1.091 -285.0
C13–H31 0.980 1.093 462.3

NC(=O)CC(=O)/C=C(\O)CCl

Energy above the relaxed shape: 511.7 kJ/mol

19
positions, forces
N 0.042 -1.896 -2.535 333.1 -74.3 -374.5
C -1.251 -1.709 -2.026 1449.7 6.3 671.5
O -2.094 -1.567 -2.695 -1183.7 112.8 -680.1
C -1.019 -1.377 -0.496 -420.6 -795.1 -375.9
C -0.054 -0.643 -0.080 1347.8 727.5 392.6
O 1.325 -0.873 -0.319 -492.7 6.8 -1.4
C -0.206 0.480 0.861 -347.8 59.2 -85.0
C 0.813 1.389 1.265 -519.9 -402.2 -140.2
O 1.980 1.102 0.977 464.1 359.8 187.1
C 0.593 2.517 2.084 17.2 347.8 434.0
Cl -1.108 2.878 2.546 2.2 -29.9 -26.9
H 1.070 -1.788 -2.065 -377.2 -21.8 -64.6
H 0.109 -1.946 -3.697 -47.5 14.8 419.1
H -0.722 -2.341 0.003 -69.1 14.3 -56.5
H -1.922 -1.130 -0.180 -377.5 127.6 182.4
H -1.374 0.685 0.996 283.8 8.6 23.5
H 2.042 0.390 0.404 -22.9 -352.7 -243.5
H 1.090 2.409 3.181 -63.6 5.2 -270.0
H 0.912 3.508 1.674 24.7 -114.9 8.2

Bond to hydrogen, length, relaxed length, force on H away from its neighbour:
N1–H12 1.135 1.006 -370.3
N1–H13 1.165 1.004 -421.4
C4–H14 1.125 1.092 -55.5
C4–H15 0.988 1.085 435.2
C7–H16 1.194 1.076 -273.6
O9–H17 0.916 0.994 424.9
C10–H18 1.209 1.086 -271.6
C10–H19 1.119 1.087 -97.7

FCCOCc1ccccc1

Energy above the relaxed shape: 685.8 kJ/mol

22
positions, forces
F -2.045 -0.858 -2.647 -172.4 307.2 96.4
C -2.606 0.628 -2.172 1804.9 -218.2 -495.7
C -1.551 1.014 -1.068 -653.7 -388.9 11.0
O -2.020 0.190 0.051 346.3 138.4 57.5
C -0.983 0.420 1.220 -529.2 321.8 -111.8
C 0.322 0.012 1.087 -120.2 -849.9 -531.8
C 0.520 -1.234 0.346 -168.8 -430.4 -155.2
C 1.767 -1.954 0.093 -145.2 1310.8 692.9
C 2.880 -1.151 0.662 60.2 -268.4 -227.2
C 2.645 0.117 1.264 686.4 -531.9 -210.7
C 1.441 0.555 1.318 64.4 693.2 409.4
H -3.377 0.541 -1.810 -1395.3 -174.5 567.6
H -2.342 1.172 -3.017 -63.8 84.5 -153.2
H -0.602 0.846 -1.301 377.7 -50.1 -112.0
H -1.874 1.952 -0.897 -6.9 365.0 99.0
H -1.639 -0.036 1.896 -5.8 -76.9 170.4
H -0.956 1.514 1.409 -47.9 -34.2 3.8
H -0.430 -1.878 -0.095 203.0 208.8 128.9
H 1.953 -2.754 -0.313 111.0 -794.2 -422.8
H 3.952 -1.653 0.376 -229.9 169.0 128.5
H 3.588 0.545 1.588 -68.1 79.0 21.3
H 1.429 1.462 1.868 -46.8 139.8 33.7

Bond to hydrogen, length, relaxed length, force on H away from its neighbour:
C2–H12 0.856 1.089 1514.2
C2–H13 1.039 1.090 152.6
C3–H14 0.992 1.094 396.3
C3–H15 1.007 1.098 359.1
C5–H16 1.047 1.090 147.2
C5–H17 1.111 1.096 -34.2
C7–H18 1.230 1.082 -312.4
C8–H19 0.916 1.081 903.4
C9–H20 1.218 1.080 -302.2
C10–H21 1.085 1.081 -21.7
C11–H22 1.061 1.083 137.5